Electron affinities of radicals, computed (isolated molecules, 298.15 K, ±0.5 kcal/mol)

radical: anion, electron affinity (kcal/mol)
- C=Cc1cncc([NH])c1: C=Cc1cncc([NH-])c1, 45.8
- COC([N]F)C(=O)O: COC([N-]F)C(=O)O, 57.7
- COC(NF)C([O])=O: COC(NF)C(=O)[O-], 97.3